## Computed enthalpies of homolysis (isolated molecules, 298.15 K, machine-learned potential, ±2 kJ/mol)

### CS(=O)CC(O)C#N

bond: radicals formed | enthalpy of homolysis (kJ/mol)
C-S: [CH3] (methyl radical) + N#CC(O)C[S]=O | 234.2
C-S: C[S]=O + [CH2]C(O)C#N | 236.3
C-C: [CH2]S(C)=O + N#C[CH]O | 330.4
C-H: CS(=O)C[C](O)C#N + [H] (hydrogen atom) | 342.2
C-O: CS(=O)C[CH]C#N + [OH] (hydroxyl radical) | 356.3
C-H: CS(=O)[CH]C(O)C#N + [H] (hydrogen atom) | 419.2
C-H: [CH2]S(=O)CC(O)C#N + [H] (hydrogen atom) | 423.5
C-C: CS(=O)C[CH]O + [C]#N | 451.8
O-H: CS(=O)CC([O])C#N + [H] (hydrogen atom) | 458.1

### CSC(O)(C#N)C[N+](=O)[O-]

C-S: C[S] + N#C[C](O)C[N+](=O)[O-] | 246.9
C-N: [CH2]C(O)(C#N)SC + O=[N+][O-] | 246.9
C-C: CS[C](O)C#N + [CH2][N+](=O)[O-] | 307.5
C-S: [CH3] (methyl radical) + N#CC(O)([S])C[N+](=O)[O-] | 324.8
C-O: CS[C](C#N)C[N+](=O)[O-] + [OH] (hydroxyl radical) | 326.2
C-H: [CH2]SC(O)(C#N)C[N+](=O)[O-] + [H] (hydrogen atom) | 405.1
C-H: CSC(O)(C#N)[CH][N+](=O)[O-] + [H] (hydrogen atom) | 417.6
C-C: CS[C](O)C[N+](=O)[O-] + [C]#N | 434.6
O-H: CSC([O])(C#N)C[N+](=O)[O-] + [H] (hydrogen atom) | 439.6

### CSCC(O)(C#N)OC(C)=O

C-S: [CH3] (methyl radical) + CC(=O)OC(O)(C#N)C[S] | 311.7
C-S: C[S] + [CH2]C(O)(C#N)OC(C)=O | 313.7
C-C: [CH2]SC + CC(=O)O[C](O)C#N | 318.5
C-O: CSC[C](O)C#N + CC([O])=O | 322.7
C-O: CSC[C](C#N)OC(C)=O + [OH] (hydroxyl radical) | 382.7
C-H: CS[CH]C(O)(C#N)OC(C)=O + [H] (hydrogen atom) | 397.2
C-H: [CH2]SCC(O)(C#N)OC(C)=O + [H] (hydrogen atom) | 398.4
C-C: CSCC(O)(C#N)O[C]=O + [CH3] (methyl radical) | 398.5
C-H: [CH2]C(=O)OC(O)(C#N)CSC + [H] (hydrogen atom) | 413.9
C-O: CSCC([O])(O)C#N + C[C]=O (acetyl radical) | 419.2
C-C: CSC[C](O)OC(C)=O + [C]#N | 460.6
O-H: CSCC([O])(C#N)OC(C)=O + [H] (hydrogen atom) | 465.5

### CSCC(O)(C#N)c1ccncc1

C-C: [CH2]SC + N#C[C](O)c1ccncc1 | 263.8
C-S: [CH3] (methyl radical) + N#CC(O)(C[S])c1ccncc1 | 313.7
C-S: C[S] + [CH2]C(O)(C#N)c1ccncc1 | 322.4
C-O: CSC[C](C#N)c1ccncc1 + [OH] (hydroxyl radical) | 324.2
C-C: CSC[C](O)C#N + [c]1ccncc1 | 368.1
C-H: [CH2]SCC(O)(C#N)c1ccncc1 + [H] (hydrogen atom) | 399.9
C-H: CS[CH]C(O)(C#N)c1ccncc1 + [H] (hydrogen atom) | 402.1
C-C: CSC[C](O)c1ccncc1 + [C]#N | 410.1
C-H: CSCC(O)(C#N)c1c[c]ncc1 + [H] (hydrogen atom) | 450.5
O-H: CSCC([O])(C#N)c1ccncc1 + [H] (hydrogen atom) | 458.1
C-H: CSCC(O)(C#N)c1[c]cncc1 + [H] (hydrogen atom) | 475.5

### CSCC(O)C#N

C-C: [CH2]SC + N#C[CH]O | 301.0
C-S: [CH3] (methyl radical) + N#CC(O)C[S] | 313.0
C-S: C[S] + [CH2]C(O)C#N | 317.8
C-O: CSC[CH]C#N + [OH] (hydroxyl radical) | 356.4
C-H: CSC[C](O)C#N + [H] (hydrogen atom) | 356.4
C-H: CS[CH]C(O)C#N + [H] (hydrogen atom) | 398.4
C-H: [CH2]SCC(O)C#N + [H] (hydrogen atom) | 399.8
O-H: CSCC([O])C#N + [H] (hydrogen atom) | 458.8
C-C: CSC[CH]O + [C]#N | 466.6

### C[Si](C)(C)CC(O)(C#N)CF

C-C: C[Si](C)(C)C[C](O)C#N + [CH2]F | 319.5
C-C: [CH2][Si](C)(C)C + N#C[C](O)CF | 326.1
C-O: C[Si](C)(C)C[C](C#N)CF + [OH] (hydroxyl radical) | 349.1
C-Si: [CH3] (methyl radical) + C[Si](C)CC(O)(C#N)CF | 387.2
C-Si: C[Si](C)C + [CH2]C(O)(C#N)CF | 391.0
C-H: C[Si](C)(C)[CH]C(O)(C#N)CF + [H] (hydrogen atom) | 412.2
C-H: [CH2][Si](C)(C)CC(O)(C#N)CF + [H] (hydrogen atom) | 421.6
C-H: C[Si](C)(C)CC(O)(C#N)[CH]F + [H] (hydrogen atom) | 425.2
O-H: C[Si](C)(C)CC([O])(C#N)CF + [H] (hydrogen atom) | 456.9
C-C: C[Si](C)(C)C[C](O)CF + [C]#N | 461.1
C-F: [CH2]C(O)(C#N)C[Si](C)(C)C + [F] (fluorine atom) | 473.1